Acidities of C=CCOC(=O)CC(C)C, calculated (gas phase, 298.15 K, ±2 kJ/mol)

ion formed: atom | deprotonation enthalpy (kJ/mol)
C=CCOC(=O)[CH-]C(C)C: C | 1542.6